# Bond dissociation enthalpy by substituent (calculated, gas phase, 298.15 K, from a machine-learned potential, ±0.03 eV)

{"substituent": "4-methylphenyl", "molecule": "Cc1ccc(C(CC2CC2)C(=O)O)cc1", "product": "Cc1ccc([CH]C(=O)O)cc1 + [CH2]C1CC1", "bond_dissociation_enthalpy_ev": 3.058}
{"substituent": "4-nitrophenyl", "molecule": "O=C(O)C(CC1CC1)c1ccc([N+](=O)[O-])cc1", "product": "O=C(O)[CH]c1ccc([N+](=O)[O-])cc1 + [CH2]C1CC1", "bond_dissociation_enthalpy_ev": 3.108}
{"substituent": "ethynyl", "molecule": "C#CC(CC1CC1)C(=O)O", "product": "C#C[CH]C(=O)O + [CH2]C1CC1", "bond_dissociation_enthalpy_ev": 3.124}
{"substituent": "methyl", "molecule": "CC(CC1CC1)C(=O)O", "product": "C[CH]C(=O)O + [CH2]C1CC1", "bond_dissociation_enthalpy_ev": 3.444}
{"substituent": "hydroxymethyl", "molecule": "O=C(O)C(CO)CC1CC1", "product": "O=C(O)[CH]CO + [CH2]C1CC1", "bond_dissociation_enthalpy_ev": 3.531}
{"substituent": "H", "molecule": "O=C(O)CCC1CC1", "product": "[CH2]C(=O)O + [CH2]C1CC1", "bond_dissociation_enthalpy_ev": 3.624}

{"substituent": "4-chlorophenyl", "molecule": "COCC(Cc1ccc(Cl)cc1)OC(C)=O", "product": "COCC([CH]c1ccc(Cl)cc1)OC(C)=O + [H]", "bond_dissociation_enthalpy_ev": 3.938}
{"substituent": "4-pyridyl", "molecule": "COCC(Cc1ccncc1)OC(C)=O", "product": "COCC([CH]c1ccncc1)OC(C)=O + [H]", "bond_dissociation_enthalpy_ev": 3.947}
{"substituent": "phenoxy", "molecule": "COCC(COc1ccccc1)OC(C)=O", "product": "COCC([CH]Oc1ccccc1)OC(C)=O + [H]", "bond_dissociation_enthalpy_ev": 4.163}
{"substituent": "trimethylsilyl", "molecule": "COCC(C[Si](C)(C)C)OC(C)=O", "product": "COCC([CH][Si](C)(C)C)OC(C)=O + [H]", "bond_dissociation_enthalpy_ev": 4.248}
{"substituent": "methyl", "molecule": "CCC(COC)OC(C)=O", "product": "C[CH]C(COC)OC(C)=O + [H]", "bond_dissociation_enthalpy_ev": 4.324}
{"substituent": "trifluoromethoxy", "molecule": "COCC(COC(F)(F)F)OC(C)=O", "product": "COCC([CH]OC(F)(F)F)OC(C)=O + [H]", "bond_dissociation_enthalpy_ev": 4.337}
{"substituent": "bromo", "molecule": "COCC(CBr)OC(C)=O", "product": "COCC([CH]Br)OC(C)=O + [H]", "bond_dissociation_enthalpy_ev": 4.344}
{"substituent": "H", "molecule": "COCC(C)OC(C)=O", "product": "[CH2]C(COC)OC(C)=O + [H]", "bond_dissociation_enthalpy_ev": 4.470}

{"substituent": "dimethylamino", "molecule": "CN(C)c1cc2cccc(F)c2[nH]1", "product": "CN(C)c1cc2c[c]cc(F)c2[nH]1 + [H]", "bond_dissociation_enthalpy_ev": 4.905}
{"substituent": "amino", "molecule": "Nc1cc2cccc(F)c2[nH]1", "product": "Nc1cc2c[c]cc(F)c2[nH]1 + [H]", "bond_dissociation_enthalpy_ev": 4.905}
{"substituent": "methoxy", "molecule": "COc1cc2cccc(F)c2[nH]1", "product": "COc1cc2c[c]cc(F)c2[nH]1 + [H]", "bond_dissociation_enthalpy_ev": 4.907}
{"substituent": "tert-butyl", "molecule": "CC(C)(C)c1cc2cccc(F)c2[nH]1", "product": "CC(C)(C)c1cc2c[c]cc(F)c2[nH]1 + [H]", "bond_dissociation_enthalpy_ev": 4.909}
{"substituent": "isopropyl", "molecule": "CC(C)c1cc2cccc(F)c2[nH]1", "product": "CC(C)c1cc2c[c]cc(F)c2[nH]1 + [H]", "bond_dissociation_enthalpy_ev": 4.909}
{"substituent": "benzyl", "molecule": "Fc1cccc2cc(Cc3ccccc3)[nH]c12", "product": "Fc1c[c]cc2cc(Cc3ccccc3)[nH]c12 + [H]", "bond_dissociation_enthalpy_ev": 4.909}
{"substituent": "ethyl", "molecule": "CCc1cc2cccc(F)c2[nH]1", "product": "CCc1cc2c[c]cc(F)c2[nH]1 + [H]", "bond_dissociation_enthalpy_ev": 4.910}
{"substituent": "methyl", "molecule": "Cc1cc2cccc(F)c2[nH]1", "product": "Cc1cc2c[c]cc(F)c2[nH]1 + [H]", "bond_dissociation_enthalpy_ev": 4.910}
{"substituent": "fluoro", "molecule": "Fc1cc2cccc(F)c2[nH]1", "product": "Fc1cc2c[c]cc(F)c2[nH]1 + [H]", "bond_dissociation_enthalpy_ev": 4.913}
{"substituent": "vinyl", "molecule": "C=Cc1cc2cccc(F)c2[nH]1", "product": "C=Cc1cc2c[c]cc(F)c2[nH]1 + [H]", "bond_dissociation_enthalpy_ev": 4.915}
{"substituent": "methoxycarbonyl", "molecule": "COC(=O)c1cc2cccc(F)c2[nH]1", "product": "COC(=O)c1cc2c[c]cc(F)c2[nH]1 + [H]", "bond_dissociation_enthalpy_ev": 4.919}
{"substituent": "formyl", "molecule": "O=Cc1cc2cccc(F)c2[nH]1", "product": "O=Cc1cc2c[c]cc(F)c2[nH]1 + [H]", "bond_dissociation_enthalpy_ev": 4.923}